Reaction enthalpies from bond strengths (computed, gas phase, 298.15 K, bond dissociation enthalpies in kJ/mol, from a machine-learned potential, ±1.8 kJ/mol):

NCC=CS + bromine (BrBr) → SC=CCBr + NBr
Broken: C-N in NCC=CS 286.7, Br-Br in bromine (BrBr) 192.5
Formed: C-Br in SC=CCBr 225.0, N-Br in NBr 217.8
ΔH = 479.2 - 442.8 = 36.4 kJ/mol